**Calculated proton affinities (gas phase, 298.15 K, ±0.5 kcal/mol)**

CS(=O)(=O)CCCCC(N)=O

ion formed: atom; proton affinity (kcal/mol)
CS(=O)(=O)CCCCC(N)=[OH+]: O; 226.6

CS(=O)(=O)CCCCC=O

CS(=O)(=O)CCCCC=[OH+]: O; 210.1
CS(=O)(=[OH+])CCCCC=O: O; 209.4

CS(=O)(=O)CCCCCN

CS(=O)(=O)CCCCC[NH3+]: N; 235.2